Computed bonds broken and formed (gas phase, 298.15 K, bond dissociation enthalpies in kJ/mol, ±2 kJ/mol)

OCc1ccc(-c2ccccc2)[nH]1 + C -> CCO + c1ccc(-c2ccc[nH]2)cc1: ΔH 25.5 kJ/mol
  broken: C-C in OCc1ccc(-c2ccccc2)[nH]1 452.4, C-H in C 438.0
  formed: C-C in CCO 363.9, C-H in c1ccc(-c2ccc[nH]2)cc1 501.0

OCc1ccc(CO)[nH]1 + BrBr -> OCc1ccc(Br)[nH]1 + OCBr: ΔH -7.6 kJ/mol
  broken: C-C in OCc1ccc(CO)[nH]1 450.7, Br-Br in BrBr 192.5
  formed: C-Br in OCc1ccc(Br)[nH]1 363.3, C-Br in OCBr 287.5